# Computed conformers (isolated molecules, atoms numbered as in the SMILES, hydrogens last, ±0.4 kJ/mol)

## N#CNC(=O)N[SiH3]

{"conformer": "1", "shape": "C2-N3-C4-O5 180°; N3-C4-N6-Si7 -180°", "energy_above_the_lowest_kj_per_mol": 0.0}
{"conformer": "2", "shape": "C2-N3-C4-O5 -1°; N3-C4-N6-Si7 -180°", "energy_above_the_lowest_kj_per_mol": 17.7}
{"conformer": "3", "shape": "C2-N3-C4-O5 -155°; N3-C4-N6-Si7 23°", "energy_above_the_lowest_kj_per_mol": 19.0}

## N#CNC(=O)Nc1ccc(C(F)(F)F)cc1

{"conformer": "1", "shape": "C2-N3-C4-O5 179°; N3-C4-N6-C7 180°; C4-N6-C7-C8 -1°; C9-C10-C11-F12 -96°", "energy_above_the_lowest_kj_per_mol": 0.0}
{"conformer": "2", "shape": "C2-N3-C4-O5 0°; N3-C4-N6-C7 180°; C4-N6-C7-C8 -1°; C9-C10-C11-F12 -149°", "energy_above_the_lowest_kj_per_mol": 20.0}
{"conformer": "3", "shape": "C2-N3-C4-O5 -149°; N3-C4-N6-C7 25°; C4-N6-C7-C8 -142°; C9-C10-C11-F12 21°", "energy_above_the_lowest_kj_per_mol": 22.5}
{"conformer": "4", "shape": "C2-N3-C4-O5 2°; N3-C4-N6-C7 -1°; C4-N6-C7-C8 -52°; C9-C10-C11-F12 -22°", "energy_above_the_lowest_kj_per_mol": 22.7}
{"conformer": "5", "shape": "C2-N3-C4-O5 2°; N3-C4-N6-C7 0°; C4-N6-C7-C8 128°; C9-C10-C11-F12 -143°", "energy_above_the_lowest_kj_per_mol": 22.8}

## N#CNC(N)=O

{"conformer": "1", "shape": "C2-N3-C4-N5 1°; N3-C4-N5-H8 -176°", "energy_above_the_lowest_kj_per_mol": 0.0}
{"conformer": "2", "shape": "C2-N3-C4-N5 177°; N3-C4-N5-H8 170°", "energy_above_the_lowest_kj_per_mol": 17.1}